Geometry, calculated (gas phase, Å, at the energy minimum)

16
C5H6ClNO3
C -0.21 -1.07 0.34
C 0.44 0.31 0.53
H -1.27 -1.00 0.57
H 0.25 -1.73 1.08
H 1.08 -1.67 -1.28
H 1.93 1.08 -0.38
C 0.02 -1.68 -1.02
C -0.27 1.44 -0.24
N 0.28 0.92 3.09
O 0.33 2.20 -0.94
Cl -0.82 -0.78 -2.32
C 0.35 0.67 1.97
O -1.58 1.49 0.02
H -0.36 -2.69 -1.05
H -1.94 2.24 -0.47
O 1.77 0.27 0.12

Structure: N#C[C@@](O)(CCCl)C(=O)O

27
C10H12N2O3
C 2.23 -0.77 -1.35
C 0.31 -1.98 1.61
C 1.27 0.23 0.76
H -1.74 -0.76 0.62
H -0.28 0.53 2.24
H 0.51 1.99 1.70
H -0.32 -0.19 -1.99
C 0.13 1.03 1.36
H -2.34 0.02 -0.83
H 2.77 -1.29 -3.23
H -0.67 1.86 -0.47
H -0.60 -1.77 -1.27
H -3.77 2.81 0.57
H 2.34 -1.68 1.02
O -2.32 2.12 2.18
N 1.98 -1.10 -2.64
C -0.35 -0.73 -1.05
C -2.16 1.95 1.01
O -3.05 2.39 0.08
H 1.08 -1.43 -2.94
O 3.36 -0.57 -0.95
N -0.53 -2.56 2.16
C -1.00 1.24 0.36
H 2.25 0.69 0.78
C -1.46 -0.11 -0.20
C 1.04 -0.65 -0.44
C 1.35 -1.27 0.92

Structure: N#C[C@@H]1[C@@H]2C[C@H](C(=O)O)CC[C@]12C(N)=O

27
C11H13NO2
C 2.00 -1.56 0.64
C -0.94 1.21 -0.90
C -1.78 2.61 0.87
H 4.00 -1.27 0.08
C -1.04 2.46 -0.29
C 2.86 0.35 -0.77
C -2.44 1.50 1.42
C -1.52 -1.24 -1.05
H -0.53 3.31 -0.72
H 2.10 -2.29 1.44
H -0.35 1.09 -1.80
C -1.60 0.11 -0.37
H -2.47 -1.49 -1.52
N 0.92 -1.49 -0.02
H -1.86 3.57 1.35
C 3.14 -0.65 0.33
C -2.35 0.26 0.80
H 2.01 0.98 -0.52
O -2.07 -3.15 0.29
H -3.02 1.61 2.32
H -2.86 -0.59 1.23
O 0.01 -2.46 0.46
H -0.74 -1.21 -1.81
H 2.62 -0.15 -1.71
C -1.25 -2.35 -0.07
H 3.73 0.99 -0.94
H 3.41 -0.14 1.26

Structure: CC/C=N/OC(=O)Cc1ccccc1